Computed positions (Å), a relaxed molecule. Atoms in the order of the SMILES, hydrogens last

# C[S@](=O)CC(=O)/C=C(/O)c1ccc(N)cc1

Positions:
C1 -2.074 -1.963 2.702
S2 -0.890 -0.848 1.953
O3 -1.252 0.523 2.391
C4 -1.493 -1.009 0.239
C5 -0.936 -2.245 -0.447
O6 -1.267 -3.342 -0.017
C7 -0.106 -2.157 -1.647
C8 0.620 -1.106 -2.085
O9 1.166 -1.200 -3.327
C10 0.911 0.129 -1.345
C11 0.604 1.379 -1.890
C12 0.797 2.536 -1.154
C13 1.308 2.472 0.147
N14 1.509 3.626 0.887
C15 1.666 1.227 0.672
C16 1.469 0.073 -0.066
H17 -1.827 -2.028 3.760
H18 -1.992 -2.932 2.214
H19 -3.066 -1.534 2.571
H20 -1.212 -0.074 -0.233
H21 -2.579 -1.093 0.279
H22 -0.095 -3.058 -2.244
H23 1.806 -0.489 -3.429
H24 0.166 1.441 -2.879
H25 0.527 3.496 -1.574
H26 1.497 3.490 1.883
H27 0.941 4.409 0.611
H28 2.075 1.165 1.671
H29 1.732 -0.887 0.356